Enthalpies of isomers (computed, gas phase, 298.15 K)

C16H25NOS2 (±1.3 kJ/mol):

isomer: enthalpy above the lowest of these (kJ/mol)
C#C[C@@H]1CSC[C@@]2(O)[C@H](N)CS[C@@H]3CCCCC[C@@]32C1: 0
C#C[C@@H]1CSC[C@@]2(O)[C@H](N)CS[C@@H]3CCCCC[C@]32C1: 18
C#C[C@@H]1CSC[C@]2(O)[C@@H](N)CS[C@@H]3CCCCC[C@@]32C1: 22
C#C[C@@H]1CSC[C@@]2(O)[C@@H](N)CS[C@@H]3CCCCC[C@]32C1: 25

C14H12N4OS (±4 kJ/mol):

NNc1ccccc1CC(=O)c1nsc2ccncc12: 0
C[C@@H](/C=C/c1ccc2nnsc2c1)Oc1ccnnc1: 152

C6H9NO2S (±0.8 kJ/mol):

C[S@@](=O)/C=C/OCCC#N: 0
C[S@@](=O)/C=C\OCCC#N: 12

C13H14 (±1 kJ/mol):

C#C/C=C/c1cccc(C(C)C)c1: 0
C#C/C=C\c1cccc(C(C)C)c1: 2

C15H18ClN3O4S (±1.4 kJ/mol):

O=S(=O)(Nc1ccccn1)[C@@H]1CCC[C@H]([C@@](O)(Cl)c2cnoc2)C1: 0
O=S(=O)(Nc1ccccn1)[C@@H]1CCC[C@H]([C@](O)(Cl)c2cnoc2)C1: 3
O=S(=O)(Nc1ccccn1)[C@@H]1CCC[C@@H]([C@@](O)(Cl)c2cnoc2)C1: 12
O=S(=O)(Nc1ccccn1)[C@@H]1CCC[C@@H]([C@](O)(Cl)c2cnoc2)C1: 13

C7H11ClO3 (±0.9 kJ/mol):

C[C@@H](CCl)OC(=O)C[C@H]1CO1: 0
C[C@@H](CCl)OC(=O)C[C@@H]1CO1: 0

C4H8ClNO (±0.7 kJ/mol):

N[C@@H](CCl)[C@@H]1CO1: 0
N[C@@H](CCl)[C@H]1CO1: 1

C8H5F3N2 (±2 kJ/mol):

FC(F)(F)c1nc2ccccc2[nH]1: 0
FC(F)(F)c1cccc2n[nH]cc12: 64
FC(F)(F)c1cccc2c[nH]nc12: 72
CC#Cc1nccc(C(F)(F)F)n1: 204